Conformers (calculated, gas phase, atoms numbered as in the SMILES, hydrogens last, machine-learned potential, ±0.004 eV)

**CS(=O)(=O)COCc1ccc(C(F)(F)F)cc1**

conformer: shape | energy above the lowest (eV)
- 1: C1-S2-C5-O6 57°; S2-C5-O6-C7 79°; C5-O6-C7-C8 56°; O6-C7-C8-C9 66°; C10-C11-C12-F13 -159° | 0.000
- 2: C1-S2-C5-O6 58°; S2-C5-O6-C7 85°; C5-O6-C7-C8 64°; O6-C7-C8-C9 51°; C10-C11-C12-F13 131° | 0.012
- 3: C1-S2-C5-O6 -59°; S2-C5-O6-C7 -88°; C5-O6-C7-C8 152°; O6-C7-C8-C9 -82°; C10-C11-C12-F13 -164° | 0.030
- 4: C1-S2-C5-O6 60°; S2-C5-O6-C7 87°; C5-O6-C7-C8 -180°; O6-C7-C8-C9 -62°; C10-C11-C12-F13 -145° | 0.048
- 5: C1-S2-C5-O6 59°; S2-C5-O6-C7 87°; C5-O6-C7-C8 -172°; O6-C7-C8-C9 132°; C10-C11-C12-F13 -63° | 0.053

**C[S@](=O)COCC(F)(F)F**

- 1: C1-S2-C4-O5 57°; S2-C4-O5-C6 84°; C4-O5-C6-C7 95°; O5-C6-C7-F8 179° | 0.000
- 2: C1-S2-C4-O5 52°; S2-C4-O5-C6 81°; C4-O5-C6-C7 178°; O5-C6-C7-F8 -59° | 0.019
- 3: C1-S2-C4-O5 -180°; S2-C4-O5-C6 -84°; C4-O5-C6-C7 -94°; O5-C6-C7-F8 -59° | 0.034
- 4: C1-S2-C4-O5 -176°; S2-C4-O5-C6 -77°; C4-O5-C6-C7 -167°; O5-C6-C7-F8 -179° | 0.066
- 5: C1-S2-C4-O5 -67°; S2-C4-O5-C6 -82°; C4-O5-C6-C7 173°; O5-C6-C7-F8 179° | 0.083